# Geometry (calculated, gas phase, Å, at the energy minimum)

23
C6H12O4S
H -2.48 -0.89 0.62
H -0.07 2.63 -2.17
H -0.07 -2.51 -1.07
H -1.68 3.18 -2.67
O 1.58 -2.19 1.08
C -1.14 2.50 -2.02
O -1.25 0.60 1.06
H 0.28 1.50 -0.01
H -1.42 1.48 -2.25
C -0.58 1.77 0.60
C 2.90 -1.87 1.56
C -0.27 -1.77 -0.28
S -1.59 2.94 -0.33
H 3.60 -1.82 0.73
C -1.91 -0.13 0.08
H 2.89 -0.91 2.08
H 3.16 -2.67 2.24
O 1.65 -0.29 -0.13
O -1.05 -0.75 -0.85
H -0.79 -2.27 0.53
H -0.25 2.27 1.50
C 1.08 -1.29 0.22
H -2.57 0.50 -0.51
SMILES: COC(=O)COCOCSC

31
C8H18O4Si
H -2.37 -2.18 -1.47
C -1.43 -2.48 -1.95
H -1.23 -3.52 -1.68
H -1.59 -2.44 -3.03
H 1.45 -1.71 2.58
C -0.53 1.78 1.67
C 0.44 1.36 2.76
H 2.42 -0.21 2.37
H 1.81 -2.94 -1.97
H 1.51 -1.85 -3.32
C 1.45 -0.68 2.22
H -0.78 -1.19 0.93
H 1.43 1.75 2.52
C -1.16 3.58 0.34
H -2.18 3.54 0.72
H -1.11 3.03 -0.60
O -0.25 3.03 1.29
H 0.11 1.84 3.68
C 0.14 -1.49 0.43
O 0.47 -0.02 2.98
C 1.57 -1.91 -2.23
O -1.44 1.13 1.25
Si -0.03 -1.36 -1.44
H 0.37 -2.52 0.73
H -1.33 0.74 -1.44
C -0.40 0.41 -1.91
H 2.40 -1.28 -1.90
O 1.22 -0.63 0.85
H -0.50 0.52 -2.99
H -0.85 4.61 0.19
H 0.40 1.07 -1.57
SMILES: COC(=O)COCOC[Si](C)(C)C

31
C11H15NO4
H -0.31 -1.53 -2.55
H -0.97 0.26 0.10
C -3.20 3.12 1.68
C 0.93 -1.62 -0.80
H 3.03 1.55 -3.60
C -0.72 0.48 1.14
O -2.56 0.79 2.70
C -1.89 1.19 1.78
O -1.17 -2.22 0.28
H 0.97 0.28 -3.62
H -0.11 -3.49 -0.86
H 0.64 -3.12 0.70
O -2.10 2.37 1.17
H 4.06 1.58 -2.30
H -3.23 4.03 1.09
H 3.65 0.35 -0.28
H 0.13 1.15 1.13
C -1.20 -1.78 1.61
O -0.35 -0.68 1.84
N 3.10 1.50 -2.60
C 2.78 -0.06 -0.78
C 0.10 -2.69 -0.15
H 2.34 -1.44 0.80
H -2.23 -1.53 1.82
C 0.56 -1.12 -2.05
C 2.05 -1.08 -0.18
H -0.83 -2.55 2.29
C 1.28 -0.10 -2.65
H -3.04 3.35 2.73
C 2.41 0.44 -2.02
H -4.13 2.56 1.58
SMILES: COC(=O)COCOCc1ccc(N)cc1